Enthalpies of homolysis (computed, gas phase, 298.15 K, ±2 kJ/mol)

C=Cc1cc(C(C)C)no1

bond	radicals formed	enthalpy of homolysis (kJ/mol)
C-C	C=Cc1cc([CH]C)no1 + methyl radical, [CH3]	334
C-H	C=Cc1cc([C](C)C)no1 + hydrogen atom, [H]	367
C-H	[CH2]C(C)c1cc(C=C)on1 + hydrogen atom, [H]	427
C-H	C=[C]c1cc(C(C)C)no1 + hydrogen atom, [H]	443
C-C	C=Cc1c[c]no1 + isopropyl radical, C[CH]C	451
C-H	[CH]=Cc1cc(C(C)C)no1 + hydrogen atom, [H]	472
C-H	C=Cc1[c]c(C(C)C)no1 + hydrogen atom, [H]	505
C-C	vinyl radical, [CH]=C + CC(C)c1c[c]on1	518

FC(F)c1cscn1

bond	radicals formed	enthalpy of homolysis (kJ/mol)
C-H	F[C](F)c1cscn1 + hydrogen atom, [H]	402
C-C	F[CH]F + [c]1cscn1	449
C-F	fluorine atom, [F] + F[CH]c1cscn1	450
C-H	FC(F)c1cs[c]n1 + hydrogen atom, [H]	472
C-H	FC(F)c1[c]scn1 + hydrogen atom, [H]	502